Distorted molecules: computed positions (bohr) and forces (hartree/bohr, ±0.00018); atoms in the order of the SMILES, hydrogens last

CC(C)(C)C(O)(O)CBr:

Energy above the relaxed shape: 0.0126 hartree

atom  x (bohr)  y (bohr)  z (bohr)  Fx (hartree/bohr)  Fy (hartree/bohr)  Fz (hartree/bohr)
C1    -1.252    -3.023    0.952     -0.0309            0.0203             0.0039
C2    -0.592    -0.183    0.866     -0.0295            0.0093             0.0277
C3    1.162     0.419     3.038     0.0189             0.0336             -0.0023
C4    -3.107    1.389     1.312     0.0416             -0.0235            0.0019
C5    0.500     0.662     -1.626    0.0219             -0.0112            -0.0287
O6    -1.212    -0.135    -3.488    0.0000             0.0047             -0.0026
O7    1.004     3.269     -1.851    -0.0488            0.0185             0.0028
C8    3.109     -0.535    -2.084    0.0099             0.0048             0.0103
Br9   4.325     -0.157    -5.520    -0.0011            0.0044             -0.0021
H10   -2.626    -3.451    -0.528    0.0047             -0.0022            -0.0003
H11   0.374     -4.166    0.750     0.0159             -0.0141            -0.0012
H12   -2.219    -3.461    2.768     0.0110             0.0036             -0.0097
H13   1.834     2.437     2.937     -0.0092            -0.0173            0.0006
H14   0.273     0.185     4.853     -0.0069            -0.0031            0.0055
H15   2.875     -0.683    3.050     0.0050             -0.0094            -0.0012
H16   -2.681    3.338     1.564     0.0024             0.0170             -0.0001
H17   -3.926    0.710     3.010     -0.0104            -0.0060            0.0161
H18   -4.323    1.069     -0.215    -0.0211            -0.0009            -0.0215
H19   -0.391    0.145     -5.096    -0.0017            -0.0005            0.0007
H20   -0.713    4.116     -1.985    0.0399             -0.0178            0.0035
H21   4.551     0.327     -0.843    -0.0093            -0.0050            -0.0088
H22   3.086     -2.554    -1.869    -0.0025            -0.0053            0.0057

CO/C(CS(C)(=O)=O)=N\CNC(C)=O:

Energy above the relaxed shape: 0.0568 hartree

atom  x (bohr)  y (bohr)  z (bohr)  Fx (hartree/bohr)  Fy (hartree/bohr)  Fz (hartree/bohr)
C1    -5.736    -2.825    2.070     0.0699             -0.0247            -0.0343
O2    -4.284    -0.821    0.856     -0.0086            -0.0094            0.0108
C3    -2.166    -1.368    -0.485    -0.0114            0.0208             -0.0181
C4    -1.199    -4.018    -0.903    -0.0518            -0.0153            0.0137
S5    0.813     -4.904    1.620     0.1457             -0.0732            -0.2012
C6    3.498     -2.808    1.327     -0.0316            -0.0328            -0.0425
O7    1.799     -7.413    0.871     -0.0209            0.0391             0.0161
O8    -0.350    -4.603    3.806     -0.0966            0.0278             0.1804
N9    -1.024    0.449     -1.572    0.0195             -0.0079            0.0080
C10   -1.660    3.090     -0.949    0.0218             -0.0422            0.0311
N11   0.267     4.729     -1.783    0.0223             0.0131             0.0009
C12   2.611     4.808     -0.630    -0.0392            0.0111             -0.0178
C13   4.612     6.364     -1.810    -0.0072            0.0431             -0.0051
O14   2.857     3.815     1.370     0.0164             -0.0266            0.0421
H15   -4.373    -3.926    3.176     -0.0127            0.0027             0.0044
H16   -7.123    -2.024    3.123     -0.0369            0.0269             0.0303
H17   -6.505    -4.043    0.634     -0.0076            -0.0034            -0.0061
H18   -0.281    -4.171    -2.700    0.0084             0.0013             -0.0048
H19   -2.825    -5.509    -0.847    0.0305             0.0251             0.0003
H20   4.677     -3.278    2.815     0.0306             -0.0172            0.0219
H21   4.199     -2.953    -0.640    0.0025             -0.0046            0.0181
H22   2.887     -1.003    1.628     -0.0185            0.0523             0.0064
H23   -3.332    3.417     -1.860    -0.0437            0.0204             -0.0247
H24   -2.029    3.205     1.101     0.0072             0.0054             -0.0085
H25   0.162     5.469     -3.494    -0.0043            0.0031             -0.0148
H26   5.295     7.717     -0.299    -0.0056            -0.0165            -0.0198
H27   6.140     5.187     -2.408    0.0101             -0.0058            -0.0038
H28   3.858     7.499     -3.452    0.0116             -0.0125            0.0169

Cc1ccc(N[C@H]([SiH3])C(=O)O)cc1:

Energy above the relaxed shape: 0.2585 hartree

atom  x (bohr)  y (bohr)  z (bohr)  Fx (hartree/bohr)  Fy (hartree/bohr)  Fz (hartree/bohr)
C1    5.070     6.538     -1.279    -0.0360            0.0558             -0.0392
C2    3.386     4.356     -1.430    -0.0777            -0.0845            0.0783
C3    2.437     2.973     -3.678    -0.0356            -0.0460            0.2264
C4    0.828     0.912     -3.745    0.0597             0.0930             0.3068
C5    0.147     0.046     -0.935    -0.0264            -0.0615            -0.1439
N6    -1.401    -2.204    -0.874    0.0881             0.0504             -0.0142
C7    -2.763    -2.807    1.203     -0.0429            0.0013             0.0376
Si8   -1.017    -4.978    3.276     0.0581             -0.0590            -0.0233
C9    -5.153    -4.078    0.385     -0.0274            -0.0050            -0.0500
O10   -5.711    -4.531    -1.910    0.0125             0.0109             0.0925
O11   -6.614    -4.536    2.486     -0.0702            -0.0510            -0.0747
C12   1.053     1.087     1.136     -0.0082            0.0313             0.0371
C13   2.255     3.301     1.275     0.0748             0.0484             -0.1817
H14   6.947     6.157     -1.655    0.0407             -0.0136            -0.0107
H15   4.376     7.795     -2.881    0.0159             -0.0072            0.0136
H16   5.110     7.883     0.317     -0.0126            -0.0197            0.0037
H17   2.858     3.649     -5.162    0.0640             0.0916             -0.2064
H18   0.505     0.283     -5.287    -0.0579            -0.0960            -0.1879
H19   -2.342    -2.259    -2.399    -0.0351            -0.0098            -0.0531
H20   -3.304    -1.120    2.310     -0.0050            -0.0038            0.0018
H21   1.942     -4.282    3.306     -0.0366            -0.0049            0.0006
H22   -1.086    -7.950    1.891     -0.0018            0.0475             0.0228
H23   -2.027    -5.066    5.774     -0.0067            -0.0008            0.0169
H24   -8.342    -5.578    1.600     0.0749             0.0461             0.0411
H25   0.225     0.878     2.873     -0.0229            -0.0376            0.0440
H26   3.158     4.302     2.612     0.0142             0.0243             0.0621

C=C/C=C(\C(=O)CC=C)c1ccncc1:

Energy above the relaxed shape: 0.1478 hartree

atom  x (bohr)  y (bohr)  z (bohr)  Fx (hartree/bohr)  Fy (hartree/bohr)  Fz (hartree/bohr)
C1    -4.253    3.028     6.994     0.0005             -0.0081            -0.0728
C2    -2.277    2.691     5.382     -0.0985            -0.0448            -0.0484
C3    -2.693    1.437     2.774     0.0477             0.0238             0.0337
C4    -0.841    0.777     1.126     0.0089             -0.0214            -0.0256
C5    2.071     0.981     1.793     -0.0801            -0.0015            -0.0168
O6    2.828     2.698     3.028     0.0217             0.0210             0.0138
C7    3.504     -1.260    0.999     0.0258             0.0302             -0.0364
C8    5.908     -0.398    -0.388    -0.0293            -0.0660            -0.0417
C9    6.553     -1.452    -2.654    0.0277             0.0195             0.0170
C10   -1.539    -0.580    -1.699    -0.0523            0.0281             0.2768
C11   -3.688    -1.918    -1.552    -0.0293            -0.0064            -0.0291
C12   -4.519    -2.558    -3.882    0.0212             -0.0186            -0.0659
N13   -3.309    -2.174    -6.167    0.0680             0.0689             0.0381
C14   -1.055    -0.513    -5.871    -0.0381            -0.0752            -0.0052
C15   -0.149    0.126     -3.414    0.1065             0.0672             -0.2120
H16   -6.169    2.754     6.220     0.0094             0.0031             0.0102
H17   -3.979    4.032     8.624     0.0030             0.0141             0.0449
H18   -0.515    2.585     5.955     0.0861             0.0140             0.0294
H19   -4.584    1.105     2.359     -0.0323            -0.0051            -0.0113
H20   3.827     -2.061    2.753     0.0172             -0.0274            0.0340
H21   2.305     -2.449    -0.130    0.0038             -0.0075            -0.0043
H22   7.154     0.860     0.430     0.0171             0.0289             0.0193
H23   5.596     -3.021    -3.577    -0.0038            0.0075             0.0036
H24   8.401     -0.822    -3.518    -0.0256            -0.0086            0.0079
H25   -4.898    -2.172    0.041     0.0054             -0.0037            0.0110
H26   -5.949    -3.819    -4.306    -0.0406            -0.0191            0.0075
H27   0.200     -0.439    -7.527    -0.0153            0.0088             0.0047
H28   1.573     1.415     -3.506    -0.0249            -0.0219            0.0177

C=C(C)[C@H]1O[C@H]1Cc1ccccc1:

Energy above the relaxed shape: 0.0106 hartree

atom  x (bohr)  y (bohr)  z (bohr)  Fx (hartree/bohr)  Fy (hartree/bohr)  Fz (hartree/bohr)
C1    -1.397    5.749     -1.374    0.0423             -0.0059            0.0140
C2    -0.117    3.845     -2.446    0.0325             0.0092             0.0332
C3    -1.041    2.319     -4.544    0.0034             -0.0042            -0.0241
C4    2.539     3.140     -1.468    -0.0199            0.0097             -0.0243
O5    3.509     4.511     0.617     0.0025             -0.0057            0.0045
C6    3.016     1.844     0.920     -0.0088            0.0118             -0.0103
C7    0.973     1.130     2.677     -0.0167            -0.0083            0.0214
C8    0.028     -1.552    2.254     0.0153             0.0065             0.0033
C9    -2.227    -1.948    0.988     -0.0026            -0.0395            -0.0050
C10   -3.031    -4.460    0.462     0.0052             0.0124             0.0051
C11   -1.527    -6.476    1.250     -0.0110            -0.0098            -0.0131
C12   0.768     -6.057    2.472     -0.0010            -0.0083            0.0094
C13   1.524     -3.619    3.045     -0.0225            0.0049             -0.0176
H14   -3.156    6.235     -2.084    -0.0322            0.0108             -0.0096
H15   -0.514    6.878     0.141     -0.0084            -0.0089            -0.0098
H16   0.187     2.481     -6.229    -0.0043            -0.0011            0.0082
H17   -2.902    2.905     -5.080    -0.0115            0.0045             -0.0049
H18   -1.159    0.351     -4.061    0.0024             -0.0120            0.0030
H19   3.928     2.842     -2.987    -0.0059            0.0009             0.0050
H20   4.642     0.677     0.981     0.0172             -0.0076            0.0021
H21   1.700     1.286     4.629     -0.0041            0.0013             -0.0067
H22   -0.647    2.397     2.474     0.0056             0.0018             0.0012
H23   -3.392    -0.455    0.322     -0.0043            0.0151             -0.0013
H24   -4.810    -4.798    -0.555    0.0103             0.0020             0.0066
H25   -2.160    -8.405    0.792     0.0059             0.0107             0.0051
H26   1.895     -7.667    3.108     -0.0032            0.0061             -0.0040
H27   3.248     -3.298    4.008     0.0138             0.0037             0.0085

CN(C)C[C@H](N=O)[C@@H]1CO1:

Energy above the relaxed shape: 0.2565 hartree

atom  x (bohr)  y (bohr)  z (bohr)  Fx (hartree/bohr)  Fy (hartree/bohr)  Fz (hartree/bohr)
C1    -1.358    4.084     -1.447    0.0176             0.2082             -0.0417
N2    -1.024    1.951     -0.382    0.0397             -0.2083            0.0538
C3    -2.477    1.193     1.707     -0.0595            0.3213             -0.0432
C4    1.597     1.110     0.411     0.0004             0.1280             -0.0704
C5    2.063     -1.436    0.733     -0.0161            -0.1420            -0.0003
N6    4.885     -2.023    0.784     -0.0191            0.0358             0.0813
O7    5.402     -1.690    3.044     0.0333             -0.0134            -0.0268
C8    1.551     -3.222    -1.479    -0.0731            0.1814             -0.0726
C9    -1.071    -4.574    -1.744    0.1004             0.0889             0.1925
O10   1.396     -5.502    -1.092    0.0166             -0.1722            0.0186
H11   -3.375    5.004     -1.767    0.0366             -0.0399            -0.0052
H12   0.173     4.611     -3.006    -0.0423            -0.0211            0.0186
H13   -0.677    5.731     -0.066    -0.0080            -0.0124            -0.0068
H14   -4.729    1.932     1.180     0.0576             -0.0174            0.0158
H15   -1.901    2.992     3.362     -0.0181            -0.0593            -0.0263
H16   -2.849    -0.382    2.229     -0.0160            -0.2045            0.0647
H17   2.857     1.866     -1.270    -0.0151            -0.0106            0.0371
H18   2.004     2.061     2.217     0.0072             0.0088             -0.0062
H19   1.082     -2.335    2.573     0.0281             0.0196             -0.0396
H20   2.017     -2.255    -3.426    0.0084             -0.0262            0.0321
H21   -2.186    -4.463    -0.058    -0.0090            -0.0005            0.0000
H22   -1.702    -5.161    -3.222    -0.0698            -0.0643            -0.1754